Computed isomers of C15H16O (gas phase, 298.15 K, ±0.03 eV)

| isomer | relative enthalpy (eV) |
| --- | --- |
| Cc1ccc(-c2ccc(CCO)cc2)cc1 | 0.000 |
| CCCOc1cccc(-c2ccccc2)c1 | 0.324 |
| Cc1ccc(CCOc2ccccc2)cc1 | 0.405 |
| c1ccc(CCCOc2ccccc2)cc1 | 0.458 |
| COCc1cccc(-c2ccc(C)cc2)c1 | 0.494 |
| COc1ccc([C@H](C)c2ccccc2)cc1 | 0.531 |
| CC#CC1=CCC[C@H]1c1ccc(OC)cc1 | 2.472 |
| C#CC[C@H]1C=CCC[C@@H]1Oc1ccccc1 | 2.519 |
| C=CO[C@H](C#CC)/C=C/c1ccc(C)cc1 | 3.231 |
| C=CO[C@H](C#CC)/C=C/Cc1ccccc1 | 3.415 |
| C#CC[C@H](/C=C/Cc1ccccc1)OC=C | 3.431 |
| C#C[C@H](C=C)C[C@H](C=C)Oc1ccccc1 | 3.530 |